Isomers, computed (gas phase, 298.15 K, from a machine-learned potential, ±0.5 kcal/mol)

C3H7FN2O2

isomer: enthalpy above the lowest of these (kcal/mol)
- NCNC(=O)OCF: 0.0
- N[C@@H](O)C(=O)NCF: 0.4
- O=C(NF)NCCO: 49.2

C11H10O3

- O=c1cc(CCO)oc2ccccc12: 0.0
- COCc1cc(=O)c2ccccc2o1: 12.3
- C=CCC(=O)C(=O)Oc1ccccc1: 16.5